## Tautomers (computed, gas phase, 298.15 K, ±0.016 eV)

| tautomer A | tautomer B | ΔH (A to B) (eV) | ΔG (A to B) (eV) |
| --- | --- | --- | --- |
| N=CC(O)C=CCO | NCC(=O)C=CCO | -0.416 | -0.461 |
| NC=C(O)C=CCO | NCC(=O)C=CCO | -0.193 | -0.224 |
| ON=c1ncnc[nH]1 | ONc1ncncn1 | -0.259 | -0.256 |
| ON=c1nc[nH]cn1 | ONc1ncncn1 | -0.493 | -0.481 |
| Cc1nc(CN=O)co1 | Cc1nc(C=NO)co1 | -0.849 | -0.802 |
| C=C1NC(CN=O)=CO1 | Cc1nc(C=NO)co1 | -1.940 | -1.912 |
| C=C1NC(C=NO)=CO1 | Cc1nc(C=NO)co1 | -1.078 | -1.077 |